# Heats of reaction, computed (isolated molecules, 298.15 K, ±3 kJ/mol)

reaction: reaction enthalpy (kJ/mol) | Gibbs energy of reaction (kJ/mol)
OCCCCCC1CC1 + C ⇌ CC1CC1 + CCCCCO: 12.3 | 3.6
FCOc1ccn[nH]1 + ClCl ⇌ FCOc1[nH]ncc1Cl + Cl: -102.9 | -100.8